Computed isomers (isolated molecules, 298.15 K)

C7H11NO3Si (±0.02 eV)

isomer                            relative enthalpy (eV)
C[Si](C)(C)c1ccc([N+](=O)[O-])o1  3.869
C[Si](C)(C)c1cc(C(=O)O)no1        1.308
CC(=O)NCO[SiH2]c1ccco1            0.822
C[Si](C)(C)c1ncoc1C(=O)O          0.267
CC(=O)N[SiH2]OCc1ccco1            0.000

C8H10N2O3 (±0.01 eV)

isomer                    relative enthalpy (eV)
O=C(/C=N\OCCO)c1ccc[nH]1  0.114
O=C(/C=N/OCCO)c1ccc[nH]1  0.000

C15H23N3O2S (±0.013 eV)

isomer                                       relative enthalpy (eV)
CS(=O)(=O)[C@@H]1c2nnccc2N[C@@H]1CCC1CCCCC1  0.155
CS(=O)(=O)[C@@H]1c2nnccc2N[C@H]1CCC1CCCCC1   0.000

C9H11NO2S3 (±0.011 eV)

isomer                                relative enthalpy (eV)
O=S(=O)(N[C@@]12CC[C@H]1SC2)c1ccsc1   1.675
O=S(=O)(N[C@@]12CC[C@@H]1SC2)c1ccsc1  0.000

C12H17BrN2O2 (±0.012 eV)

isomer                                                 relative enthalpy (eV)
C[C@H]([C@H](C)[C@]1(Br)CCc2[nH]ccc2C1)[N+](=O)[O-]    0.047
C[C@H]([C@H](C)[C@@]1(Br)CCc2[nH]ccc2C1)[N+](=O)[O-]   0.038
C[C@@H]([C@H](C)[C@@]1(Br)CCc2[nH]ccc2C1)[N+](=O)[O-]  0.022
C[C@@H]([C@H](C)[C@]1(Br)CCc2[nH]ccc2C1)[N+](=O)[O-]   0.000

C16H19N5OS (±0.014 eV)

isomer                                      relative enthalpy (eV)
CSc1cc(N(C)C)c(/N=N\c2ccc3c(n2)CCC3)c(O)n1  0.589
CSc1cc(N(C)C)c(/N=N/c2ccc3c(n2)CCC3)c(O)n1  0.000